Calculated effects of one substituent (isolated molecules, 298.15 K, ±2 kJ/mol)

Bond dissociation enthalpy

| substituent | molecule | product | bond dissociation enthalpy (kJ/mol) |
| --- | --- | --- | --- |
| isopropyl | COc1cnc(C(C)C)cn1 | COc1[c]nc(C(C)C)cn1 + [H] | 447.8 |
| cyclopropyl | COc1cnc(C2CC2)cn1 | COc1[c]nc(C2CC2)cn1 + [H] | 448.9 |
| H | COc1cnccn1 | COc1[c]nccn1 + [H] | 449.9 |
| ethynyl | C#Cc1cnc(OC)cn1 | C#Cc1cnc(OC)[c]n1 + [H] | 449.9 |
| amino | COc1cnc(N)cn1 | COc1[c]nc(N)cn1 + [H] | 452.1 |
| methylthio | COc1cnc(SC)cn1 | COc1[c]nc(SC)cn1 + [H] | 452.3 |
| trifluoromethyl | COc1cnc(C(F)(F)F)cn1 | COc1[c]nc(C(F)(F)F)cn1 + [H] | 454.0 |
| chloro | COc1cnc(Cl)cn1 | COc1[c]nc(Cl)cn1 + [H] | 454.5 |

| substituent | molecule | product | bond dissociation enthalpy (kJ/mol) |
| --- | --- | --- | --- |
| H | CC(=O)CC=O | CC(=O)[CH]C=O + [H] | 374.3 |
| methylthio | CSC(=O)CC(C)=O | CSC(=O)[CH]C(C)=O + [H] | 382.3 |
| mercapto | CC(=O)CC(=O)S | CC(=O)[CH]C(=O)S + [H] | 383.6 |
| allyl | C=CCC(=O)CC(C)=O | C=CCC(=O)[CH]C(C)=O + [H] | 384.2 |
| methyl | CC(=O)CC(C)=O | CC(=O)[CH]C(C)=O + [H] | 384.3 |
| phenyl | CC(=O)CC(=O)c1ccccc1 | CC(=O)[CH]C(=O)c1ccccc1 + [H] | 386.3 |
| 4-methoxyphenyl | COc1ccc(C(=O)CC(C)=O)cc1 | COc1ccc(C(=O)[CH]C(C)=O)cc1 + [H] | 387.4 |
| 4-(trifluoromethyl)phenyl | CC(=O)CC(=O)c1ccc(C(F)(F)F)cc1 | CC(=O)[CH]C(=O)c1ccc(C(F)(F)F)cc1 + [H] | 397.1 |

Hydration of the carbonyl group with O

| substituent | molecule | product | reaction enthalpy (kJ/mol) |
| --- | --- | --- | --- |
| cyano | CN(C)CC(=O)c1cccc(C#N)c1 | CN(C)CC(O)(O)c1cccc(C#N)c1 | -31.8 |
| bromo | CN(C)CC(=O)c1cccc(Br)c1 | CN(C)CC(O)(O)c1cccc(Br)c1 | -31.1 |
| chloro | CN(C)CC(=O)c1cccc(Cl)c1 | CN(C)CC(O)(O)c1cccc(Cl)c1 | -31.0 |
| mercapto | CN(C)CC(=O)c1cccc(S)c1 | CN(C)CC(O)(O)c1cccc(S)c1 | -30.1 |
| carbamoyl | CN(C)CC(=O)c1cccc(C(N)=O)c1 | CN(C)CC(O)(O)c1cccc(C(N)=O)c1 | -29.8 |
| ethyl | CCc1cccc(C(=O)CN(C)C)c1 | CCc1cccc(C(O)(O)CN(C)C)c1 | -28.6 |
| phenyl | CN(C)CC(=O)c1cccc(-c2ccccc2)c1 | CN(C)CC(O)(O)c1cccc(-c2ccccc2)c1 | -28.5 |
| isopropyl | CC(C)c1cccc(C(=O)CN(C)C)c1 | CC(C)c1cccc(C(O)(O)CN(C)C)c1 | -28.5 |